Electron affinities of radicals (calculated, gas phase, 298.15 K, ±0.5 kcal/mol)

radical	anion	electron affinity (kcal/mol)
C#CCOC(=O)[CH]SC	C#CCOC(=O)[CH-]SC	44.3
[C]#CCOC(=O)CSC	[C-]#CCOC(=O)CSC	77.7